## Calculated conformers (isolated molecules, atoms numbered as in the SMILES, hydrogens last, ±0.1 kcal/mol)

### C[C@@H]1C[C@H](C)NC[C@H]1Nc1ccccc1CN

| conformer | shape | ΔE (kcal/mol) |
| --- | --- | --- |
| 1 | C7-C8-N9-C10 -87°; C8-N9-C10-C11 10°; C14-C15-C16-N17 -121°; C15-C16-N17-H39 61°; C1 on C2 equatorial; C5 on C4 equatorial; N9 on C8 equatorial; hydrogen bond N9-H···N17 2.09 Å | 0.00 |
| 2 | C7-C8-N9-C10 78°; C8-N9-C10-C11 -17°; C14-C15-C16-N17 122°; C15-C16-N17-H39 -179°; C1 on C2 equatorial; C5 on C4 equatorial; N9 on C8 equatorial; hydrogen bond N9-H···N17 2.06 Å | 2.35 |
| 3 | C7-C8-N9-C10 62°; C8-N9-C10-C11 7°; C14-C15-C16-N17 -122°; C15-C16-N17-H39 178°; C1 on C2 equatorial; C5 on C4 equatorial; N9 on C8 equatorial; hydrogen bond N9-H···N17 2.06 Å | 3.66 |
| 4 | C7-C8-N9-C10 -131°; C8-N9-C10-C11 34°; C14-C15-C16-N17 106°; C15-C16-N17-H39 -64°; C1 on C2 equatorial; C5 on C4 equatorial; N9 on C8 equatorial | 4.50 |

### CC(=O)O[C@@H](N[N+](=O)[O-])C(=O)O

| conformer | shape | ΔE (kcal/mol) |
| --- | --- | --- |
| 1 | C1-C2-O4-C5 180°; C2-O4-C5-N6 179°; O4-C5-N6-N7 -70°; C5-N6-N7-O8 -29°; O4-C5-C10-O11 -35° | 0.00 |
| 2 | C1-C2-O4-C5 178°; C2-O4-C5-N6 71°; O4-C5-N6-N7 60°; C5-N6-N7-O8 27°; O4-C5-C10-O11 16° | 0.27 |
| 3 | C1-C2-O4-C5 178°; C2-O4-C5-N6 71°; O4-C5-N6-N7 59°; C5-N6-N7-O8 -155°; O4-C5-C10-O11 -174° | 0.90 |
| 4 | C1-C2-O4-C5 171°; C2-O4-C5-N6 153°; O4-C5-N6-N7 61°; C5-N6-N7-O8 29°; O4-C5-C10-O11 14° | 1.00 |
| 5 | C1-C2-O4-C5 -178°; C2-O4-C5-N6 178°; O4-C5-N6-N7 -71°; C5-N6-N7-O8 154°; O4-C5-C10-O11 149° | 1.44 |

### CC(=O)O[C@@H](O)[C@@H](O)Cc1ccncc1

| conformer | shape | ΔE (kcal/mol) |
| --- | --- | --- |
| 1 | C1-C2-O4-C5 177°; C2-O4-C5-O6 66°; O4-C5-O6-H20 -71°; O4-C5-C7-O8 57°; C5-C7-O8-H22 -54°; hydrogen bond O6-H···O3 2.15 Å | 0.00 |
| 2 | C1-C2-O4-C5 177°; C2-O4-C5-O6 66°; O4-C5-O6-H20 -69°; O4-C5-C7-O8 -69°; C5-C7-O8-H22 -43°; hydrogen bond O6-H···O3 2.12 Å; hydrogen bond O8-H···O6 2.19 Å | 0.18 |
| 3 | C1-C2-O4-C5 177°; C2-O4-C5-O6 66°; O4-C5-O6-H20 -71°; O4-C5-C7-O8 56°; C5-C7-O8-H22 -61°; hydrogen bond O6-H···O3 2.15 Å | 0.43 |
| 4 | C1-C2-O4-C5 177°; C2-O4-C5-O6 65°; O4-C5-O6-H20 -69°; O4-C5-C7-O8 -69°; C5-C7-O8-H22 -44°; hydrogen bond O6-H···O3 2.11 Å; hydrogen bond O8-H···O6 2.19 Å | 0.47 |
| 5 | C1-C2-O4-C5 180°; C2-O4-C5-O6 62°; O4-C5-O6-H20 -71°; O4-C5-C7-O8 167°; C5-C7-O8-H22 59°; hydrogen bond O6-H···O3 2.12 Å | 0.70 |

### CC(=O)O[C@@H](O)[C@H](O)Cc1ccncc1

| conformer | shape | ΔE (kcal/mol) |
| --- | --- | --- |
| 1 | C1-C2-O4-C5 -180°; C2-O4-C5-O6 66°; O4-C5-O6-H20 -74°; O4-C5-C7-O8 -177°; C5-C7-O8-H22 53°; hydrogen bond O6-H···O3 2.18 Å | 0.00 |
| 2 | C1-C2-O4-C5 176°; C2-O4-C5-O6 70°; O4-C5-O6-H20 -73°; O4-C5-C7-O8 -169°; C5-C7-O8-H22 45°; hydrogen bond O6-H···O3 2.23 Å; hydrogen bond O8-H···O6 2.15 Å | 0.01 |
| 3 | C1-C2-O4-C5 179°; C2-O4-C5-O6 63°; O4-C5-O6-H20 -71°; O4-C5-C7-O8 54°; C5-C7-O8-H22 -57°; hydrogen bond O6-H···O3 2.13 Å | 0.08 |
| 4 | C1-C2-O4-C5 172°; C2-O4-C5-O6 -67°; O4-C5-O6-H20 103°; O4-C5-C7-O8 -95°; C5-C7-O8-H22 65°; hydrogen bond O6-H···O8 2.01 Å; hydrogen bond O8-H···O3 1.82 Å | 0.76 |
| 5 | C1-C2-O4-C5 178°; C2-O4-C5-O6 66°; O4-C5-O6-H20 -73°; O4-C5-C7-O8 62°; C5-C7-O8-H22 -59°; hydrogen bond O6-H···O3 2.17 Å | 1.17 |

### O=C(NCc1nnco1)[C@@H]1C[C@H]1O

| conformer | shape | ΔE (kcal/mol) |
| --- | --- | --- |
| 1 | O1-C2-N3-C4 1°; C2-N3-C4-C5 180°; N3-C4-C5-N6 -1°; O1-C2-C10-C11 30°; C11-C12-O13-H22 -76° | 0.00 |
| 2 | O1-C2-N3-C4 15°; C2-N3-C4-C5 76°; N3-C4-C5-N6 13°; O1-C2-C10-C11 24°; C11-C12-O13-H22 155° | 0.19 |
| 3 | O1-C2-N3-C4 154°; C2-N3-C4-C5 -66°; N3-C4-C5-N6 105°; O1-C2-C10-C11 1°; C11-C12-O13-H22 147°; hydrogen bond O13-H···N6 2.14 Å | 0.57 |
| 4 | O1-C2-N3-C4 1°; C2-N3-C4-C5 108°; N3-C4-C5-N6 108°; O1-C2-C10-C11 30°; C11-C12-O13-H22 -76° | 1.01 |

### CN(C)[C@@]12CC[C@H](OC(F)(F)F)O[C@]1(B(O)O)C2

| conformer | shape | ΔE (kcal/mol) |
| --- | --- | --- |
| 1 | C1-N2-C4-C5 -59°; C6-C7-O8-C9 148°; C7-O8-C9-F10 55°; O13-C14-B15-O16 171°; C14-B15-O16-H30 -11°; hydrogen bond O16-H···N2 1.93 Å; hydrogen bond O17-H···O13 2.21 Å | 0.00 |
| 2 | C1-N2-C4-C5 66°; C6-C7-O8-C9 150°; C7-O8-C9-F10 -64°; O13-C14-B15-O16 16°; C14-B15-O16-H30 -4°; hydrogen bond O16-H···O13 2.17 Å | 4.44 |
| 3 | C1-N2-C4-C5 71°; C6-C7-O8-C9 147°; C7-O8-C9-F10 175°; O13-C14-B15-O16 -129°; C14-B15-O16-H30 -176° | 9.32 |
| 4 | C1-N2-C4-C5 71°; C6-C7-O8-C9 154°; C7-O8-C9-F10 180°; O13-C14-B15-O16 52°; C14-B15-O16-H30 -175° | 10.24 |